# Reaction enthalpies from bond strengths (computed, isolated molecules, 298.15 K, bond dissociation enthalpies in kJ/mol, ±2 kJ/mol)

COc1cscc1C(C)(C)C + hydrogen bromide (Br) → CC(C)(C)c1cscc1Br + methanol (CO); broken C-O in COc1cscc1C(C)(C)C 426.0, Br-H in hydrogen bromide (Br) 364.7; formed C-Br in CC(C)(C)c1cscc1Br 340.1, O-H in methanol (CO) 438.1; ΔH 790.7 - 778.2 = 12.5 kJ/mol

CC(=O)OC(CCC#N)c1ccc(C)cc1 + ammonia (N) → Cc1ccc(N)cc1 + CC(=O)OCCCC#N; broken C-C in CC(=O)OC(CCC#N)c1ccc(C)cc1 431.1, N-H in ammonia (N) 448.6; formed C-N in Cc1ccc(N)cc1 433.8, C-H in CC(=O)OCCCC#N 412.5; ΔH 879.7 - 846.3 = 33.4 kJ/mol

COCSCSC + ammonia (N) → CSCN + COCS; broken C-S in COCSCSC 276.3, N-H in ammonia (N) 448.6; formed C-N in CSCN 332.5, S-H in COCS 364.7; ΔH 724.9 - 697.2 = 27.7 kJ/mol

CC(=O)NCOC(=O)NCOC(C)=O + water (O) → CC(=O)NCOO + CC(=O)OCNC=O; broken O-C in CC(=O)NCOC(=O)NCOC(C)=O 426.0, O-H in water (O) 496.4; formed O-O in CC(=O)NCOO 190.4, C-H in CC(=O)OCNC=O 396.0; ΔH 922.4 - 586.4 = 336.0 kJ/mol